Geometry of C=C[C@H](CC(=O)O)O/C=C/c1ccncc1, C12H13NO3, computed (gas phase, Å, at the energy minimum)

29
C=C[C@H](CC(=O)O)O/C=C/c1ccncc1
C -1.5108 -0.6202 2.8909
H -0.7592 -1.2180 0.9745
C 1.4701 0.3518 -2.9806
H 1.8941 1.2109 0.9796
H 0.4593 0.0637 -3.2361
C 3.1801 0.8367 -1.4062
O -3.3664 -1.6296 3.9400
C 1.8520 0.4694 -1.6431
H -1.8912 0.2684 3.3913
C -1.9989 0.5144 0.7242
O 0.2004 0.4567 1.7229
H -0.0300 -0.3028 -0.8857
C -0.9967 -0.2902 1.4989
H 2.0977 0.5284 -5.0243
C -2.8279 -0.0081 -0.1762
H 5.0487 1.3736 -2.3044
H -3.9887 -2.3636 3.8586
C -2.5740 -1.6813 2.8536
C 2.3905 0.6162 -3.9857
O -2.7060 -2.5079 1.9893
H -2.7897 -1.0602 -0.4258
H 3.5713 0.9119 -0.4016
N 3.6537 0.9850 -3.7628
H -2.0451 1.5667 0.9824
H -0.6856 -1.0052 3.4931
H -3.5706 0.6000 -0.6716
C 4.0201 1.0855 -2.4804
C 0.8723 0.2099 -0.5872
C 1.0306 0.6380 0.6723

Rotational constants (GHz): 1.554, 0.192, 0.181